## Calculated isomers of C12H19N3O2 (isolated molecules, 298.15 K, ±0.3 kcal/mol)

isomer: ΔH relative to the lowest isomer listed (kcal/mol)
OC[C@H](CNc1cccnn1)[C@@H]1CCCOC1: 0.7
OC[C@H](CNc1cccnn1)[C@H]1CCCOC1: 0.0